## Conformers, computed (isolated molecules, atoms numbered as in the SMILES, hydrogens last, from a machine-learned potential, ±0.004 eV)

### C#C[C@H]1CCC[C@H](/N=C/c2nc(OC)n[nH]2)C[C@H]1[Si](C)(C)C

conformer	shape	ΔE (eV)
1	C6-C7-N8-C9 130°; N8-C9-C10-N11 -179°; N11-C12-O13-C14 179°; C17-C18-Si19-C20 72°	0.000
2	C6-C7-N8-C9 -20°; N8-C9-C10-N11 -180°; N11-C12-O13-C14 0°; C17-C18-Si19-C20 -48°	0.126
3	C6-C7-N8-C9 128°; N8-C9-C10-N11 -179°; N11-C12-O13-C14 180°; C17-C18-Si19-C20 42°	0.136
4	C6-C7-N8-C9 -145°; N8-C9-C10-N11 -180°; N11-C12-O13-C14 0°; C17-C18-Si19-C20 -165°	0.139
5	C6-C7-N8-C9 127°; N8-C9-C10-N11 -179°; N11-C12-O13-C14 -1°; C17-C18-Si19-C20 -78°	0.160

### C#C[C@H]1CCC[C@H](/N=C/c2nc(OC)n[nH]2)C[C@@H]1[Si](C)(C)C

conformer	shape	ΔE (eV)
1	C6-C7-N8-C9 115°; N8-C9-C10-N11 -179°; N11-C12-O13-C14 0°; C17-C18-Si19-C20 -173°	0.000
2	C6-C7-N8-C9 -107°; N8-C9-C10-N11 180°; N11-C12-O13-C14 -180°; C17-C18-Si19-C20 -174°	0.059
3	C6-C7-N8-C9 -108°; N8-C9-C10-N11 180°; N11-C12-O13-C14 -1°; C17-C18-Si19-C20 -52°	0.086

### C#C[C@H]1CCC[C@@H](/N=C/c2nc(OC)n[nH]2)C[C@H]1[Si](C)(C)C

conformer	shape	ΔE (eV)
1	C6-C7-N8-C9 -130°; N8-C9-C10-N11 180°; N11-C12-O13-C14 -180°; C17-C18-Si19-C20 -71°	0.000
2	C6-C7-N8-C9 -127°; N8-C9-C10-N11 -179°; N11-C12-O13-C14 0°; C17-C18-Si19-C20 48°	0.025
3	C6-C7-N8-C9 -122°; N8-C9-C10-N11 179°; N11-C12-O13-C14 -179°; C17-C18-Si19-C20 45°	0.028

### CCc1cnc(OC(F)(F)F)nc1C(C)=O

conformer	shape	ΔE (eV)
1	C1-C2-C3-C4 -93°; N5-C6-O7-C8 -179°; C6-O7-C8-F9 -62°; N12-C13-C14-C15 -12°	0.000
2	C1-C2-C3-C4 -97°; N5-C6-O7-C8 -176°; C6-O7-C8-F9 178°; N12-C13-C14-C15 -6°	0.001
3	C1-C2-C3-C4 97°; N5-C6-O7-C8 0°; C6-O7-C8-F9 180°; N12-C13-C14-C15 6°	0.018
4	C1-C2-C3-C4 0°; N5-C6-O7-C8 179°; C6-O7-C8-F9 -61°; N12-C13-C14-C15 -1°	0.045
5	C1-C2-C3-C4 0°; N5-C6-O7-C8 0°; C6-O7-C8-F9 62°; N12-C13-C14-C15 0°	0.060

### CC(=O)O[C@H]1C[C@@H](F)CCC1=O

conformer	shape	ΔE (eV)
1	C1-C2-O4-C5 173°; C2-O4-C5-C6 166°	0.000
2	C1-C2-O4-C5 -180°; C2-O4-C5-C6 87°	0.073
3	C1-C2-O4-C5 -179°; C2-O4-C5-C6 77°	0.086
4	C1-C2-O4-C5 -173°; C2-O4-C5-C6 -71°	0.101
5	C1-C2-O4-C5 171°; C2-O4-C5-C6 162°	0.139

### CC(C)(C)C[C@](C)(C#CF)n1cnnc1S(C)(=O)=O

conformer	shape	ΔE (eV)
1	C1-C2-C5-C6 72°; C2-C5-C6-C7 -172°; C5-C6-N11-C12 106°; N14-C15-S16-C17 -14°	0.000
2	C1-C2-C5-C6 50°; C2-C5-C6-C7 51°; C5-C6-N11-C12 95°; N14-C15-S16-C17 -13°	0.077
3	C1-C2-C5-C6 172°; C2-C5-C6-C7 -76°; C5-C6-N11-C12 -104°; N14-C15-S16-C17 17°	0.096
4	C1-C2-C5-C6 -75°; C2-C5-C6-C7 48°; C5-C6-N11-C12 129°; N14-C15-S16-C17 18°	0.113